Conformers (calculated, isolated molecules, atoms numbered as in the SMILES, hydrogens last, from a machine-learned potential, ±0.4 kJ/mol)

O=C1O[C@H]([N+](=O)[O-])C[C@@H]1Cc1ccccc1

| conformer | shape | relative energy (kJ/mol) |
| --- | --- | --- |
| 1 | O3-C4-N5-O6 158°; C8-C9-C10-C11 63°; C9-C10-C11-C12 -106° | 0.0 |
| 2 | O3-C4-N5-O6 176°; C8-C9-C10-C11 -57°; C9-C10-C11-C12 -87° | 3.3 |
| 3 | O3-C4-N5-O6 -40°; C8-C9-C10-C11 63°; C9-C10-C11-C12 74° | 8.4 |
| 4 | O3-C4-N5-O6 -22°; C8-C9-C10-C11 179°; C9-C10-C11-C12 -80° | 8.5 |
| 5 | O3-C4-N5-O6 143°; C8-C9-C10-C11 163°; C9-C10-C11-C12 97° | 16.4 |

CSN1C[C@H](NC(C)=O)CC1=O

| conformer | shape | relative energy (kJ/mol) |
| --- | --- | --- |
| 1 | C1-S2-N3-C4 -98°; C4-C5-N6-C7 73°; C5-N6-C7-C8 -177° | 0.0 |
| 2 | C1-S2-N3-C4 99°; C4-C5-N6-C7 74°; C5-N6-C7-C8 176° | 1.0 |
| 3 | C1-S2-N3-C4 -93°; C4-C5-N6-C7 168°; C5-N6-C7-C8 173° | 2.5 |
| 4 | C1-S2-N3-C4 95°; C4-C5-N6-C7 70°; C5-N6-C7-C8 176° | 3.9 |
| 5 | C1-S2-N3-C4 93°; C4-C5-N6-C7 -62°; C5-N6-C7-C8 -178° | 4.4 |